Torsional profiles of C[C@@H](C#N)c1ccco1, calculated (isolated molecules, the rest relaxed at each angle, atoms numbered as in the SMILES, hydrogens last, ±0.1 kcal/mol)

C1-C2-C5-C6 angle (degrees)  energy (kcal/mol)
0                            0.9
30                           1.9
60                           2.9
90                           1.6
120                          0.8
150                          1.5
180                          2.4
210                          0.9
240                          0.0
270                          0.6
300                          1.7
330                          1.2